**Bond lengths and angles, computed (isolated molecules, atoms numbered as in the SMILES, hydrogens last)**

**O=[N+]([O-])c1cncc(C(F)(F)F)c1Cl**

bond	length (Å)
O1=N2	1.222
N2-O3	1.219
N2-C4	1.462
C4:C5	1.389
C5:N6	1.327
N6:C7	1.334
C7:C8	1.391
C8-C9	1.508
C9-F10	1.334
C9-F11	1.333
C9-F12	1.334
C8:C13	1.397
C13-Cl14	1.706
C13:C4	1.388

angle	value (degrees)
O1-N2-O3	126.2
O1-N2-C4	116.2
O3-N2-C4	117.6
N2-C4-C5	117.1
N2-C4-C13	122.3
C5-C4-C13	120.6
C4-C5-N6	122.9
C5-N6-C7	117.0
N6-C7-C8	124.2
C7-C8-C9	119.6
C7-C8-C13	118.8
C9-C8-C13	121.6
C8-C9-F10	110.9
C8-C9-F11	111.7

**FC(F)(F)[C@@]12CCNC[C@H]1CCCO2**

bond	length (Å)
F1-C2	1.341
C2-F3	1.342
C2-F4	1.334
C2-C5	1.545
C5-C6	1.531
C6-C7	1.526
C7-N8	1.462
N8-C9	1.461
C9-C10	1.520
C10-C11	1.521
C11-C12	1.528
C12-C13	1.520
C13-O14	1.433
C10-C5	1.534
O14-C5	1.418

angle	value (degrees)
F1-C2-F3	105.9
F1-C2-F4	106.9
F1-C2-C5	113.0
F3-C2-F4	106.6
F3-C2-C5	113.6
F4-C2-C5	110.4
C2-C5-C6	109.1
C2-C5-C10	116.0
C2-C5-O14	107.5
C6-C5-C10	107.8
C6-C5-O14	106.2
C10-C5-O14	109.9
C5-C6-C7	113.7
C6-C7-N8	110.4

**CO/C(CC(=O)O)=N\CSC**

bond	length (Å)
C1-O2	1.427
O2-C3	1.344
C3-C4	1.502
C4-C5	1.533
C5=O6	1.202
C5-O7	1.322
C3=N8	1.273
N8-C9	1.451
C9-S10	1.805
S10-C11	1.802

angle	value (degrees)
C1-O2-C3	120.1
O2-C3-C4	118.6
O2-C3-N8	120.1
C4-C3-N8	121.2
C3-C4-C5	119.4
C4-C5-O6	118.6
C4-C5-O7	118.3
O6-C5-O7	123.1
C3-N8-C9	119.0
N8-C9-S10	112.5
C9-S10-C11	98.7

**O=S(=O)(c1cc2ccccc2[nH]1)[C@@H]1CC[C@@H]2CC[C@@H]21**

bond	length (Å)
O1=S2	1.439
S2=O3	1.431
S2-C4	1.742
C4:C5	1.369
C5:C6	1.430
C6:C7	1.404
C7:C8	1.380
C8:C9	1.410
C9:C10	1.381
C10:C11	1.398
C11:N12	1.370
S2-C13	1.779
C13-C14	1.531
C14-C15	1.532
C15-C16	1.530
C16-C17	1.546
C17-C18	1.546
C18-C19	1.552
N12:C4	1.374
C19-C13	1.529
C11:C6	1.414
C19-C16	1.568

angle	value (degrees)
O1-S2-O3	120.7
O1-S2-C4	105.9
O1-S2-C13	109.2
O3-S2-C4	108.6
O3-S2-C13	107.6
C4-S2-C13	103.4
S2-C4-C5	130.1
S2-C4-N12	119.2
C5-C4-N12	110.5
C4-C5-C6	106.1
C5-C6-C7	133.7
C5-C6-C11	107.2
C7-C6-C11	119.1
C6-C7-C8	118.7

**C=CC[SiH2]OCSC**

bond	length (Å)
C1=C2	1.334
C2-C3	1.496
C3-Si4	1.870
Si4-O5	1.651
O5-C6	1.405
C6-S7	1.803
S7-C8	1.801

angle	value (degrees)
C1-C2-C3	125.0
C2-C3-Si4	108.6
C3-Si4-O5	113.6
Si4-O5-C6	123.1
O5-C6-S7	114.5
C6-S7-C8	98.6

**C=C(C)CC(=S)OCCN**

bond	length (Å)
C1=C2	1.334
C2-C3	1.498
C2-C4	1.509
C4-C5	1.509
C5=S6	1.630
C5-O7	1.328
O7-C8	1.437
C8-C9	1.506
C9-N10	1.458

angle	value (degrees)
C1-C2-C3	122.8
C1-C2-C4	121.2
C3-C2-C4	116.0
C2-C4-C5	111.6
C4-C5-S6	125.0
C4-C5-O7	109.4
S6-C5-O7	125.6
C5-O7-C8	119.1
O7-C8-C9	105.8
C8-C9-N10	109.6